Calculated reaction enthalpies from bond strengths (isolated molecules, 298.15 K, bond dissociation enthalpies in kJ/mol, from a machine-learned potential, ±2 kJ/mol)

CC(=O)Oc1nccs1 + ClCl → CC(=O)Oc1nc(Cl)cs1 + Cl: ΔH -113.9 kJ/mol
  broken: C-H in CC(=O)Oc1nccs1 480.4, Cl-Cl in ClCl 242.0
  formed: C-Cl in CC(=O)Oc1nc(Cl)cs1 405.2, H-Cl in Cl 431.1

CC(C)(C)c1cccc2cc(C(F)(F)F)[nH]c12 + N → CC(C)(C)N + FC(F)(F)c1cc2ccccc2[nH]1: ΔH 30.5 kJ/mol
  broken: C-C in CC(C)(C)c1cccc2cc(C(F)(F)F)[nH]c12 414.7, N-H in N 448.6
  formed: C-N in CC(C)(C)N 359.0, C-H in FC(F)(F)c1cc2ccccc2[nH]1 473.8